## Bond dissociation enthalpy by substituent (calculated, gas phase, 298.15 K, ±0.02 eV)

{"substituent": "carbamoyl", "molecule": "NC(=O)C1CCN(C=O)C(=O)C1", "product": "NC(=O)C1C[CH]N(C=O)C(=O)C1 + [H]", "bond_dissociation_enthalpy_ev": 4.046}
{"substituent": "vinyl", "molecule": "C=CC1CCN(C=O)C(=O)C1", "product": "C=CC1C[CH]N(C=O)C(=O)C1 + [H]", "bond_dissociation_enthalpy_ev": 4.047}
{"substituent": "methyl", "molecule": "CC1CCN(C=O)C(=O)C1", "product": "CC1C[CH]N(C=O)C(=O)C1 + [H]", "bond_dissociation_enthalpy_ev": 4.052}
{"substituent": "methylthio", "molecule": "CSC1CCN(C=O)C(=O)C1", "product": "CSC1C[CH]N(C=O)C(=O)C1 + [H]", "bond_dissociation_enthalpy_ev": 4.057}
{"substituent": "benzyl", "molecule": "O=CN1CCC(Cc2ccccc2)CC1=O", "product": "O=CN1[CH]CC(Cc2ccccc2)CC1=O + [H]", "bond_dissociation_enthalpy_ev": 4.057}
{"substituent": "tert-butyl", "molecule": "CC(C)(C)C1CCN(C=O)C(=O)C1", "product": "CC(C)(C)C1C[CH]N(C=O)C(=O)C1 + [H]", "bond_dissociation_enthalpy_ev": 4.059}
{"substituent": "aminomethyl", "molecule": "NCC1CCN(C=O)C(=O)C1", "product": "NCC1C[CH]N(C=O)C(=O)C1 + [H]", "bond_dissociation_enthalpy_ev": 4.060}
{"substituent": "acetoxy", "molecule": "CC(=O)OC1CCN(C=O)C(=O)C1", "product": "CC(=O)OC1C[CH]N(C=O)C(=O)C1 + [H]", "bond_dissociation_enthalpy_ev": 4.064}
{"substituent": "acetamido", "molecule": "CC(=O)NC1CCN(C=O)C(=O)C1", "product": "CC(=O)NC1C[CH]N(C=O)C(=O)C1 + [H]", "bond_dissociation_enthalpy_ev": 4.065}
{"substituent": "trifluoromethyl", "molecule": "O=CN1CCC(C(F)(F)F)CC1=O", "product": "O=CN1[CH]CC(C(F)(F)F)CC1=O + [H]", "bond_dissociation_enthalpy_ev": 4.068}
{"substituent": "bromo", "molecule": "O=CN1CCC(Br)CC1=O", "product": "O=CN1[CH]CC(Br)CC1=O + [H]", "bond_dissociation_enthalpy_ev": 4.072}
{"substituent": "fluoro", "molecule": "O=CN1CCC(F)CC1=O", "product": "O=CN1[CH]CC(F)CC1=O + [H]", "bond_dissociation_enthalpy_ev": 4.084}

{"substituent": "vinyl", "molecule": "C#CCCCC=C", "product": "C#CCC[CH]C=C + [H]", "bond_dissociation_enthalpy_ev": 3.747}
{"substituent": "ethynyl", "molecule": "C#CCCCC#C", "product": "C#C[CH]CCC#C + [H]", "bond_dissociation_enthalpy_ev": 3.889}
{"substituent": "methylthio", "molecule": "C#CCCCSC", "product": "C#CCC[CH]SC + [H]", "bond_dissociation_enthalpy_ev": 4.032}
{"substituent": "nitro", "molecule": "C#CCCC[N+](=O)[O-]", "product": "C#CCC[CH][N+](=O)[O-] + [H]", "bond_dissociation_enthalpy_ev": 4.210}
{"substituent": "acetoxy", "molecule": "C#CCCCOC(C)=O", "product": "C#CCC[CH]OC(C)=O + [H]", "bond_dissociation_enthalpy_ev": 4.272}
{"substituent": "ethyl", "molecule": "C#CCCCCC", "product": "C#CCC[CH]CC + [H]", "bond_dissociation_enthalpy_ev": 4.298}
{"substituent": "isopropyl", "molecule": "C#CCCCC(C)C", "product": "C#CCC[CH]C(C)C + [H]", "bond_dissociation_enthalpy_ev": 4.308}
{"substituent": "benzyl", "molecule": "C#CCCCCc1ccccc1", "product": "C#CCC[CH]Cc1ccccc1 + [H]", "bond_dissociation_enthalpy_ev": 4.313}
{"substituent": "tert-butyl", "molecule": "C#CCCCC(C)(C)C", "product": "C#CCC[CH]C(C)(C)C + [H]", "bond_dissociation_enthalpy_ev": 4.318}
{"substituent": "hydroxymethyl", "molecule": "C#CCCCCO", "product": "C#CCC[CH]CO + [H]", "bond_dissociation_enthalpy_ev": 4.333}
{"substituent": "fluoro", "molecule": "C#CCCCF", "product": "C#CCC[CH]F + [H]", "bond_dissociation_enthalpy_ev": 4.340}
{"substituent": "H", "molecule": "C#CCCC", "product": "C#CCC[CH2] + [H]", "bond_dissociation_enthalpy_ev": 4.406}

{"substituent": "H", "molecule": "CNC(=O)c1cccc(N)c1", "product": "C[NH] + Nc1cccc([C]=O)c1", "bond_dissociation_enthalpy_ev": 4.168}
{"substituent": "ethynyl", "molecule": "C#CCNC(=O)c1cccc(N)c1", "product": "C#CC[NH] + Nc1cccc([C]=O)c1", "bond_dissociation_enthalpy_ev": 4.179}
{"substituent": "isopropyl", "molecule": "CC(C)CNC(=O)c1cccc(N)c1", "product": "CC(C)C[NH] + Nc1cccc([C]=O)c1", "bond_dissociation_enthalpy_ev": 4.180}
{"substituent": "vinyl", "molecule": "C=CCNC(=O)c1cccc(N)c1", "product": "C=CC[NH] + Nc1cccc([C]=O)c1", "bond_dissociation_enthalpy_ev": 4.181}
{"substituent": "tert-butyl", "molecule": "CC(C)(C)CNC(=O)c1cccc(N)c1", "product": "CC(C)(C)C[NH] + Nc1cccc([C]=O)c1", "bond_dissociation_enthalpy_ev": 4.181}
{"substituent": "amino", "molecule": "NCNC(=O)c1cccc(N)c1", "product": "[NH]CN + Nc1cccc([C]=O)c1", "bond_dissociation_enthalpy_ev": 4.192}
{"substituent": "methoxy", "molecule": "COCNC(=O)c1cccc(N)c1", "product": "COC[NH] + Nc1cccc([C]=O)c1", "bond_dissociation_enthalpy_ev": 4.197}
{"substituent": "phenyl", "molecule": "Nc1cccc(C(=O)NCc2ccccc2)c1", "product": "Nc1cccc([C]=O)c1 + [NH]Cc1ccccc1", "bond_dissociation_enthalpy_ev": 4.201}
{"substituent": "acetyl", "molecule": "CC(=O)CNC(=O)c1cccc(N)c1", "product": "CC(=O)C[NH] + Nc1cccc([C]=O)c1", "bond_dissociation_enthalpy_ev": 4.232}
{"substituent": "hydroxy", "molecule": "Nc1cccc(C(=O)NCO)c1", "product": "Nc1cccc([C]=O)c1 + [NH]CO", "bond_dissociation_enthalpy_ev": 4.239}
{"substituent": "methylsulfonyl", "molecule": "CS(=O)(=O)CNC(=O)c1cccc(N)c1", "product": "CS(=O)(=O)C[NH] + Nc1cccc([C]=O)c1", "bond_dissociation_enthalpy_ev": 4.259}
{"substituent": "acetoxy", "molecule": "CC(=O)OCNC(=O)c1cccc(N)c1", "product": "CC(=O)OC[NH] + Nc1cccc([C]=O)c1", "bond_dissociation_enthalpy_ev": 4.274}